Bond strengths, calculated (gas phase, 298.15 K, some bonds left out, machine-learned potential, ±0.5 kcal/mol):

CC(=O)OCC#CCO:

bond: radicals formed | bond dissociation enthalpy (kcal/mol)
C-C: [CH2]OC(C)=O + [C]#CCO | 121.4
C-C: [C]#CCOC(C)=O + [CH2]O | 120.3
O-H: CC(=O)OCC#CC[O] + [H] (hydrogen atom) | 106.5
C-O: C[C]=O (acetyl radical) + [O]CC#CCO | 100.1
C-H: [CH2]C(=O)OCC#CCO + [H] (hydrogen atom) | 98.6
C-C: [CH3] (methyl radical) + O=[C]OCC#CCO | 94.6
C-H: CC(=O)O[CH]C#CCO + [H] (hydrogen atom) | 87.2
C-H: CC(=O)OCC#C[CH]O + [H] (hydrogen atom) | 82.9
C-O: [CH2]C#CCOC(C)=O + [OH] (hydroxyl radical) | 80.9
C-O: CC([O])=O + [CH2]C#CCO | 74.6

C=CCCCCCS:

C-H: [CH]=CCCCCCS + [H] (hydrogen atom) | 111.1
C-H: C=[C]CCCCCS + [H] (hydrogen atom) | 107.7
C-C: [CH]=C (vinyl radical) + [CH2]CCCCS | 100.3
C-H: C=CC[CH]CCCS + [H] (hydrogen atom) | 99.3
C-H: C=CCC[CH]CCS + [H] (hydrogen atom) | 98.9
C-H: C=CCCC[CH]CS + [H] (hydrogen atom) | 97.1
C-H: C=CCCCC[CH]S + [H] (hydrogen atom) | 94.0
C-C: [CH2]CC=C + [CH2]CCS | 89.1
C-C: [CH2]CCC=C + [CH2]CS | 88.3
S-H: C=CCCCCC[S] + [H] (hydrogen atom) | 86.8
C-H: C=C[CH]CCCCS + [H] (hydrogen atom) | 85.4
C-C: [CH2]CCCC=C + [CH2]S | 83.2
C-S: [CH2]CCCCC=C + [SH] (sulfanyl radical) | 74.8
C-C: [CH2]C=C (allyl radical) + [CH2]CCCS | 74.5

ONCc1nnno1:

C-H: ON[CH]c1nnno1 + [H] (hydrogen atom) | 84.4
N-H: O[N]Cc1nnno1 + [H] (hydrogen atom) | 82.7
O-H: [O]NCc1nnno1 + [H] (hydrogen atom) | 77.7
N-O: [OH] (hydroxyl radical) + [NH]Cc1nnno1 | 63.7
C-N: [NH]O + [CH2]c1nnno1 | 60.5